Geometry and vibrations (computed, gas phase, Å, at the energy minimum):

N[C@H](CCCO)OC(F)(F)F, C5H10F3NO2

Harmonic vibrations (cm^-1): 37, 43, 70, 117, 168, 198, 254, 285, 353, 366, 402, 444, 476, 498, 522, 623, 642, 680, 713, 809, 851, 870, 904, 944, 974, 1005, 1067, 1071, 1127, 1165, 1170, 1190, 1249, 1265, 1285, 1319, 1342, 1369, 1397, 1409, 1420, 1449, 1477, 1487, 1493, 1512, 1671, 2988, 3032, 3033, 3082, 3094, 3099, 3109, 3517, 3606, 3669
Zero-point energy: 4.551 eV
Entropy at 298.15 K (vibrations below 60 cm^-1 counted as 60): 439.6 J/(mol K)
Rotational constants (GHz): 2.363, 0.521, 0.489

21
N[C@H](CCCO)OC(F)(F)F C5H10F3NO2
H 1.2908 0.1386 1.5128
H -0.2394 0.2431 -2.2867
F 2.4551 -2.0759 -0.9888
F 1.7334 -1.0316 -2.7166
C 2.4324 -0.8726 -1.5762
H -2.1691 1.5263 1.1575
O -2.6489 -0.2069 0.1236
H 0.2856 -1.1558 -0.4651
F 3.6708 -0.5471 -1.8981
H -0.6991 0.2849 2.8011
H -2.9290 0.2235 2.0650
H -0.1404 1.5859 -1.3494
C -0.8286 -0.0471 1.7684
C 0.5118 -0.0909 -0.4310
H 0.4000 1.5351 0.9429
N -0.3454 0.5953 -1.3454
C 0.3888 0.4419 0.9839
C -2.1913 0.4379 1.2934
O 1.9256 0.0749 -0.7893
H -2.0626 0.0797 -0.5903
H -0.8407 -1.1391 1.7882

N[C@H](CCCO)c1cccs1, C8H13NOS

Harmonic vibrations (cm^-1): 30, 76, 103, 132, 180, 248, 269, 275, 340, 364, 379, 464, 504, 532, 586, 630, 710, 727, 763, 776, 826, 863, 869, 876, 911, 928, 933, 1003, 1030, 1070, 1073, 1094, 1120, 1131, 1160, 1202, 1216, 1267, 1291, 1307, 1361, 1386, 1392, 1402, 1411, 1435, 1474, 1476, 1486, 1514, 1517, 1577, 1645, 2969, 2982, 3011, 3030, 3068, 3084, 3087, 3214, 3226, 3255, 3489, 3535, 3578
Zero-point energy: 5.571 eV
Entropy at 298.15 K (vibrations below 60 cm^-1 counted as 60): 431.7 J/(mol K)
Rotational constants (GHz): 1.697, 0.623, 0.568

24
N[C@H](CCCO)c1cccs1 C8H13NOS
H -1.9065 1.0027 -1.4328
H 1.5067 -0.1345 0.8365
H -1.8283 2.0701 -0.2029
C -0.7828 -1.0596 -0.3624
H 1.5445 0.7878 2.3258
O 1.3543 1.9375 -0.8155
C -1.2787 0.1753 0.3340
C -0.4032 -3.4147 -1.0285
H -0.8292 1.4982 1.9553
H -2.2714 -0.0577 0.7370
C -0.4138 0.5735 1.5395
H 1.0407 2.8729 1.0086
C 0.1819 -1.1883 -1.3250
C 1.5426 1.9937 0.5824
C 0.3969 -2.5419 -1.7079
N -1.3563 1.2823 -0.6305
H 2.6124 2.1291 0.7368
H -0.5692 -0.1984 2.2962
C 1.0919 0.7454 1.3314
H 0.3996 1.8065 -0.9549
S -1.4279 -2.5947 0.0692
H 1.1149 -2.8509 -2.4516
H 0.7312 -0.3479 -1.7221
H -0.4503 -4.4863 -1.1188